# Calculated bond dissociation enthalpy by substituent (isolated molecules, 298.15 K, ±2 kJ/mol)

substituent: molecule, product, bond dissociation enthalpy (kJ/mol)
ethynyl: C#Cc1cc(C#N)on1, C#Cc1[c]c(C#N)on1 + [H], 515.9
hydroxymethyl: N#Cc1cc(CO)no1, N#Cc1[c]c(CO)no1 + [H], 514.3
amino: N#Cc1cc(N)no1, N#Cc1[c]c(N)no1 + [H], 511.3
isopropyl: CC(C)c1cc(C#N)on1, CC(C)c1[c]c(C#N)on1 + [H], 509.9
hydroxy: N#Cc1cc(O)no1, N#Cc1[c]c(O)no1 + [H], 516.8
methylsulfonyl: CS(=O)(=O)c1cc(C#N)on1, CS(=O)(=O)c1[c]c(C#N)on1 + [H], 521.3
methoxy: COc1cc(C#N)on1, COc1[c]c(C#N)on1 + [H], 516.2
aminomethyl: N#Cc1cc(CN)no1, N#Cc1[c]c(CN)no1 + [H], 514.1
vinyl: C=Cc1cc(C#N)on1, C=Cc1[c]c(C#N)on1 + [H], 510.8
cyclopropyl: N#Cc1cc(C2CC2)no1, N#Cc1[c]c(C2CC2)no1 + [H], 508.7
acetamido: CC(=O)Nc1cc(C#N)on1, CC(=O)Nc1[c]c(C#N)on1 + [H], 514.3
methylthio: CSc1cc(C#N)on1, CSc1[c]c(C#N)on1 + [H], 513.9
tert-butyl: CC(C)(C)c1cc(C#N)on1, CC(C)(C)c1[c]c(C#N)on1 + [H], 509.1
mercapto: N#Cc1cc(S)no1, N#Cc1[c]c(S)no1 + [H], 514.4
carbamoyl: N#Cc1cc(C(N)=O)no1, N#Cc1[c]c(C(N)=O)no1 + [H], 520.6
acetyl: CC(=O)c1cc(C#N)on1, CC(=O)c1[c]c(C#N)on1 + [H], 519.2
acetoxy: CC(=O)Oc1cc(C#N)on1, CC(=O)Oc1[c]c(C#N)on1 + [H], 512.2
carboxy: N#Cc1cc(C(=O)O)no1, N#Cc1[c]c(C(=O)O)no1 + [H], 519.6
formyl: N#Cc1cc(C=O)no1, N#Cc1[c]c(C=O)no1 + [H], 519.3
ethyl: CCc1cc(C#N)on1, CCc1[c]c(C#N)on1 + [H], 510.5